# Enthalpies of isomers of C14H17NO2 (calculated, isolated molecules, 298.15 K, ±0.3 kcal/mol)

isomer: enthalpy above the lowest of these (kcal/mol)
C=C[C@@H](Cc1ccccc1)C[C@H](C=C)[N+](=O)[O-]: 0.0
C=C[C@@H](Cc1ccccc1)C[C@@H](C=C)[N+](=O)[O-]: 0.4